Bond dissociation enthalpies, computed (isolated molecules, 298.15 K, some bonds left out, from a machine-learned potential, ±2 kJ/mol)

C=CCNC(=O)C(N)[N+](=O)[O-]:

bond,radicals formed,bond dissociation enthalpy (kJ/mol)
C-C,[CH]=C + [CH2]NC(=O)C(N)[N+](=O)[O-],393
C-N,[CH2]C=C + [NH]C(=O)C(N)[N+](=O)[O-],353
C-N,C=CC[NH] + NC([C]=O)[N+](=O)[O-],429
C-C,C=CCN[C]=O + N[CH][N+](=O)[O-],299
C-N,C=CCNC(=O)[CH][N+](=O)[O-] + [NH2],367
C-H,[CH]=CCNC(=O)C(N)[N+](=O)[O-] + [H],466
C-H,C=[C]CNC(=O)C(N)[N+](=O)[O-] + [H],458
C-H,C=C[CH]NC(=O)C(N)[N+](=O)[O-] + [H],335
N-H,C=CC[N]C(=O)C(N)[N+](=O)[O-] + [H],457
C-H,C=CCNC(=O)[C](N)[N+](=O)[O-] + [H],317
N-H,C=CCNC(=O)C([NH])[N+](=O)[O-] + [H],438
C-N,C=CCNC(=O)[CH]N + O=[N+][O-],210

C=CCNC(=O)C(N)c1ccccc1:

bond,radicals formed,bond dissociation enthalpy (kJ/mol)
C-C,[CH]=C + [CH2]NC(=O)C(N)c1ccccc1,393
C-N,[CH2]C=C + [NH]C(=O)C(N)c1ccccc1,349
C-N,C=CC[NH] + NC([C]=O)c1ccccc1,419
C-C,C=CCN[C]=O + N[CH]c1ccccc1,298
C-N,C=CCNC(=O)[CH]c1ccccc1 + [NH2],309
C-C,C=CCNC(=O)[CH]N + [c]1ccccc1,380
C-H,[CH]=CCNC(=O)C(N)c1ccccc1 + [H],467
C-H,C=[C]CNC(=O)C(N)c1ccccc1 + [H],455
C-H,C=C[CH]NC(=O)C(N)c1ccccc1 + [H],332
N-H,C=CC[N]C(=O)C(N)c1ccccc1 + [H],458
C-H,C=CCNC(=O)[C](N)c1ccccc1 + [H],325
N-H,C=CCNC(=O)C([NH])c1ccccc1 + [H],425
C-H,C=CCNC(=O)C(N)c1[c]cccc1 + [H],475
C-H,C=CCNC(=O)C(N)c1c[c]ccc1 + [H],472
C-H,C=CCNC(=O)C(N)c1cc[c]cc1 + [H],472

C=CCNC(=O)CN:

bond,radicals formed,bond dissociation enthalpy (kJ/mol)
C-C,[CH]=C + [CH2]NC(=O)CN,390
C-N,[CH2]C=C + [NH]C(=O)CN,345
C-N,C=CC[NH] + NC[C]=O,409
C-C,C=CCN[C]=O + [CH2]N,345
C-N,[CH2]C(=O)NCC=C + [NH2],353
C-H,[CH]=CCNC(=O)CN + [H],465
C-H,C=[C]CNC(=O)CN + [H],457
C-H,C=C[CH]NC(=O)CN + [H],329
N-H,C=CC[N]C(=O)CN + [H],456
C-H,C=CCNC(=O)[CH]N + [H],366
N-H,C=CCNC(=O)C[NH] + [H],417

CC#CC(N)C(=O)NCC1CCC1:

bond,radicals formed,bond dissociation enthalpy (kJ/mol)
C-C,[CH3] + [C]#CC(N)C(=O)NCC1CCC1,527
C-C,[C]#CC + N[CH]C(=O)NCC1CCC1,459
C-N,CC#C[CH]C(=O)NCC1CCC1 + [NH2],293
C-C,CC#C[CH]N + O=[C]NCC1CCC1,293
C-N,CC#CC(N)[C]=O + [NH]CC1CCC1,413
C-N,CC#CC(N)C([NH])=O + [CH2]C1CCC1,405
C-C,[CH2]NC(=O)C(N)C#CC + [CH]1CCC1,352
C-H,[CH2]C#CC(N)C(=O)NCC1CCC1 + [H],381
C-H,CC#C[C](N)C(=O)NCC1CCC1 + [H],300
N-H,CC#CC([NH])C(=O)NCC1CCC1 + [H],423
N-H,CC#CC(N)C(=O)[N]CC1CCC1 + [H],454
C-H,CC#CC(N)C(=O)N[CH]C1CCC1 + [H],386
C-H,CC#CC(N)C(=O)NC[C]1CCC1 + [H],414
C-H,CC#CC(N)C(=O)NCC1[CH]CC1 + [H],414
C-H,CC#CC(N)C(=O)NCC1C[CH]C1 + [H],418

CC#CCNC(=O)CN:

bond,radicals formed,bond dissociation enthalpy (kJ/mol)
C-C,[CH3] + [C]#CCNC(=O)CN,527
C-C,[C]#CC + [CH2]NC(=O)CN,482
C-N,[CH2]C#CC + [NH]C(=O)CN,351
C-N,CC#CC[NH] + NC[C]=O,408
C-C,CC#CCN[C]=O + [CH2]N,345
C-N,[CH2]C(=O)NCC#CC + [NH2],352
C-H,[CH2]C#CCNC(=O)CN + [H],382
C-H,CC#C[CH]NC(=O)CN + [H],342
N-H,CC#CC[N]C(=O)CN + [H],459
C-H,CC#CCNC(=O)[CH]N + [H],365
N-H,CC#CCNC(=O)C[NH] + [H],417

CC(=O)C(N)C(=O)NCBr:

bond,radicals formed,bond dissociation enthalpy (kJ/mol)
C-C,[CH3] + NC([C]=O)C(=O)NCBr,374
C-C,C[C]=O + N[CH]C(=O)NCBr,302
C-N,CC(=O)[CH]C(=O)NCBr + [NH2],334
C-N,CC(=O)C(N)[C]=O + [NH]CBr,427
C-N,CC(=O)C(N)C([NH])=O + [CH2]Br,414
C-Br,[CH2]NC(=O)C(N)C(C)=O + [Br],267
C-H,[CH2]C(=O)C(N)C(=O)NCBr + [H],400
C-H,CC(=O)[C](N)C(=O)NCBr + [H],327
N-H,CC(=O)C([NH])C(=O)NCBr + [H],429
N-H,CC(=O)C(N)C(=O)[N]CBr + [H],476
C-H,CC(=O)C(N)C(=O)N[CH]Br + [H],400

CC(=O)C(N)C(=O)NCC#N:

bond,radicals formed,bond dissociation enthalpy (kJ/mol)
C-C,[CH3] + N#CCNC(=O)C(N)[C]=O,373
C-C,C[C]=O + N#CCNC(=O)[CH]N,302
C-N,CC(=O)[CH]C(=O)NCC#N + [NH2],335
C-N,CC(=O)C(N)[C]=O + N#CC[NH],427
C-N,CC(=O)C(N)C([NH])=O + [CH2]C#N,370
C-C,[CH2]NC(=O)C(N)C(C)=O + [C]#N,458
C-H,[CH2]C(=O)C(N)C(=O)NCC#N + [H],400
C-H,CC(=O)[C](N)C(=O)NCC#N + [H],329
N-H,CC(=O)C([NH])C(=O)NCC#N + [H],430
N-H,CC(=O)C(N)C(=O)[N]CC#N + [H],467
C-H,CC(=O)C(N)C(=O)N[CH]C#N + [H],354

CC(=O)C(N)C(=O)NCC(C)(C)C:

bond,radicals formed,bond dissociation enthalpy (kJ/mol)
C-C,[CH3] + CC(C)(C)CNC(=O)C(N)[C]=O,372
C-C,C[C]=O + CC(C)(C)CNC(=O)[CH]N,304
C-N,CC(=O)[CH]C(=O)NCC(C)(C)C + [NH2],335
C-N,CC(=O)C(N)[C]=O + CC(C)(C)C[NH],430
C-N,CC(=O)C(N)C([NH])=O + [CH2]C(C)(C)C,423
C-C,[CH2]NC(=O)C(N)C(C)=O + C[C](C)C,340
C-C,C[C](C)CNC(=O)C(N)C(C)=O + [CH3],374
C-H,[CH2]C(=O)C(N)C(=O)NCC(C)(C)C + [H],401
C-H,CC(=O)[C](N)C(=O)NCC(C)(C)C + [H],305
N-H,CC(=O)C([NH])C(=O)NCC(C)(C)C + [H],428
N-H,CC(=O)C(N)C(=O)[N]CC(C)(C)C + [H],467
C-H,CC(=O)C(N)C(=O)N[CH]C(C)(C)C + [H],394
C-H,[CH2]C(C)(C)CNC(=O)C(N)C(C)=O + [H],428